Bonds broken and formed, calculated (gas phase, 298.15 K, bond dissociation enthalpies in kJ/mol, from a machine-learned potential, ±3 kJ/mol)

COCC(=O)c1cccc(S(C)(=O)=O)c1 + chloromethane (CCl) → methane (C) + CS(=O)(=O)c1cccc(C(=O)COCCl)c1
Broken: H-C in COCC(=O)c1cccc(S(C)(=O)=O)c1 407.3, C-Cl in chloromethane (CCl) 349.7
Formed: H-C in methane (C) 438.0, C-Cl in CS(=O)(=O)c1cccc(C(=O)COCCl)c1 352.2
ΔH = 757.0 - 790.2 = -33.2 kJ/mol

COCC(=O)c1ccccc1 + chloromethane (CCl) → methane (C) + COCC(=O)c1ccccc1Cl
Broken: H-C in COCC(=O)c1ccccc1 467.4, C-Cl in chloromethane (CCl) 349.7
Formed: H-C in methane (C) 438.0, C-Cl in COCC(=O)c1ccccc1Cl 386.9
ΔH = 817.1 - 824.9 = -7.8 kJ/mol